Heats of reaction (calculated, isolated molecules, 298.15 K, ±0.5 to 1 kcal/mol)

{"reaction": "CC(C)(C)c1cc(Cl)cc(OP(=O)(O)O)c1 + Cl -> CC(C)(C)c1cccc(OP(=O)(O)O)c1 + ClCl", "delta_h_kcal_per_mol": 29.1, "delta_g_kcal_per_mol": 28.4, "log10_k": -20.8}
{"reaction": "CC(C)(C)c1cc(OP(=O)(O)O)cc([N+](=O)[O-])c1 + O -> CC(C)(C)c1cccc(OP(=O)(O)O)c1 + O[N+](=O)[O-]", "delta_h_kcal_per_mol": 30.2, "delta_g_kcal_per_mol": 28.5, "log10_k": -20.9}
{"reaction": "CC(C)(C)c1ccc([N+](=O)[O-])c(OP(=O)(O)O)c1 + O -> CC(C)(C)c1cccc(OP(=O)(O)O)c1 + O[N+](=O)[O-]", "delta_h_kcal_per_mol": 29.0, "delta_g_kcal_per_mol": 26.4, "log10_k": -19.4}
{"reaction": "CC(C)C + Cc1cccc(OP(=O)(O)O)c1 -> CC(C)(C)c1cccc(OP(=O)(O)O)c1 + C", "delta_h_kcal_per_mol": -3.4, "delta_g_kcal_per_mol": -0.3, "log10_k": 0.2}
{"reaction": "O=[N+]([O-])c1oncc1COc1cc(OC(F)(F)F)on1 + O -> FC(F)(F)Oc1cc(OCc2cnoc2)no1 + O[N+](=O)[O-]", "delta_h_kcal_per_mol": 20.3, "delta_g_kcal_per_mol": 18.4, "log10_k": -13.5}
{"reaction": "FC(F)(F)Oc1onc(OCc2cnoc2)c1Cl + Cl -> FC(F)(F)Oc1cc(OCc2cnoc2)no1 + ClCl", "delta_h_kcal_per_mol": 22.0, "delta_g_kcal_per_mol": 21.5, "log10_k": -15.7}
{"reaction": "COc1cc(OC(F)(F)F)on1 + Cc1cnoc1 -> FC(F)(F)Oc1cc(OCc2cnoc2)no1 + C", "delta_h_kcal_per_mol": -3.6, "delta_g_kcal_per_mol": -0.4, "log10_k": 0.3}
{"reaction": "FC(F)(F)Oc1cc(OC(Cl)c2cnoc2)no1 + Cl -> FC(F)(F)Oc1cc(OCc2cnoc2)no1 + ClCl", "delta_h_kcal_per_mol": 27.1, "delta_g_kcal_per_mol": 26.8, "log10_k": -19.6}
{"reaction": "CC(=O)NCOC=O + CCN(C)C -> CC(=O)NCOC(=O)CN(C)C + C", "delta_h_kcal_per_mol": -7.7, "delta_g_kcal_per_mol": -5.1, "log10_k": 3.7}
{"reaction": "CC(=O)NCO + CN(C)CC(=O)O -> CC(=O)NCOC(=O)CN(C)C + O", "delta_h_kcal_per_mol": -0.8, "delta_g_kcal_per_mol": 0.7, "log10_k": -0.5}
{"reaction": "CC + CN(C)CC(=O)OCNC=O -> CC(=O)NCOC(=O)CN(C)C + C", "delta_h_kcal_per_mol": -8.8, "delta_g_kcal_per_mol": -8.4, "log10_k": 6.2}
{"reaction": "CC(=O)NC(Cl)OC(=O)CN(C)C + Cl -> CC(=O)NCOC(=O)CN(C)C + ClCl", "delta_h_kcal_per_mol": 27.2, "delta_g_kcal_per_mol": 27.1, "log10_k": -19.9}
{"reaction": "O=CNc1cccc(O)c1 + [H][H] -> OCNc1cccc(O)c1", "delta_h_kcal_per_mol": -3.8, "delta_g_kcal_per_mol": 4.6, "log10_k": -3.4}
{"reaction": "OCNc1cccc(O)c1Cl + Cl -> OCNc1cccc(O)c1 + ClCl", "delta_h_kcal_per_mol": 30.9, "delta_g_kcal_per_mol": 30.2, "log10_k": -22.1}
{"reaction": "Oc1cccc(NC(O)Cl)c1 + Cl -> OCNc1cccc(O)c1 + ClCl", "delta_h_kcal_per_mol": 32.8, "delta_g_kcal_per_mol": 32.2, "log10_k": -23.6}
{"reaction": "O=[N+]([O-])c1c(O)cccc1NCO + O -> OCNc1cccc(O)c1 + O[N+](=O)[O-]", "delta_h_kcal_per_mol": 33.8, "delta_g_kcal_per_mol": 31.6, "log10_k": -23.2}
{"reaction": "CC(=O)Nc1ncc(Br)c([N+](=O)[O-])n1 + O -> CC(=O)Nc1ncc(Br)cn1 + O[N+](=O)[O-]", "delta_h_kcal_per_mol": 22.1, "delta_g_kcal_per_mol": 20.9, "log10_k": -15.3}
{"reaction": "CC(=O)Nc1ncc(Cl)cn1 + Br -> CC(=O)Nc1ncc(Br)cn1 + Cl", "delta_h_kcal_per_mol": -1.4, "delta_g_kcal_per_mol": -1.3, "log10_k": 1.0}
{"reaction": "CC(=O)O + Nc1ncc(Br)cn1 -> CC(=O)Nc1ncc(Br)cn1 + O", "delta_h_kcal_per_mol": 3.3, "delta_g_kcal_per_mol": 5.3, "log10_k": -3.9}
{"reaction": "CC + O=CNc1ncc(Br)cn1 -> CC(=O)Nc1ncc(Br)cn1 + C", "delta_h_kcal_per_mol": -7.1, "delta_g_kcal_per_mol": -6.2, "log10_k": 4.5}
{"reaction": "CC + O=NC[N+](=O)[O-] -> CC(N=O)[N+](=O)[O-] + C", "delta_h_kcal_per_mol": -7.3, "delta_g_kcal_per_mol": -6.9, "log10_k": 5.0}
{"reaction": "O=NC(CCl)[N+](=O)[O-] + Cl -> CC(N=O)[N+](=O)[O-] + ClCl", "delta_h_kcal_per_mol": 23.6, "delta_g_kcal_per_mol": 23.1, "log10_k": -16.9}
{"reaction": "CC(Cl)(N=O)[N+](=O)[O-] + Cl -> CC(N=O)[N+](=O)[O-] + ClCl", "delta_h_kcal_per_mol": 25.0, "delta_g_kcal_per_mol": 23.9, "log10_k": -17.5}
{"reaction": "CC(N)N=O + 2 O -> CC(N=O)[N+](=O)[O-] + 3 [H][H]", "delta_h_kcal_per_mol": 112.8, "delta_g_kcal_per_mol": 109.1, "log10_k": -80.0}
{"reaction": "CC=NCCl + CCN -> NCCC=NCCl + C", "delta_h_kcal_per_mol": -4.0, "delta_g_kcal_per_mol": -1.5, "log10_k": 1.1}
{"reaction": "NCCC=NC(Cl)Cl + Cl -> NCCC=NCCl + ClCl", "delta_h_kcal_per_mol": 27.2, "delta_g_kcal_per_mol": 26.7, "log10_k": -19.6}
{"reaction": "NCCCNCCl -> NCCC=NCCl + [H][H]", "delta_h_kcal_per_mol": 25.1, "delta_g_kcal_per_mol": 15.9, "log10_k": -11.6}
{"reaction": "NCC(Cl)C=NCCl + Cl -> NCCC=NCCl + ClCl", "delta_h_kcal_per_mol": 29.0, "delta_g_kcal_per_mol": 28.4, "log10_k": -20.8}
{"reaction": "CC(N)C1CC1 + COCNC=O -> COCNC(=O)C(N)C1CC1 + C", "delta_h_kcal_per_mol": -11.7, "delta_g_kcal_per_mol": -8.9, "log10_k": 6.5}
{"reaction": "COCNC(=O)C(N)C1CC1Cl + Cl -> COCNC(=O)C(N)C1CC1 + ClCl", "delta_h_kcal_per_mol": 26.9, "delta_g_kcal_per_mol": 26.2, "log10_k": -19.2}
{"reaction": "COCNC(=O)C(N)C(C)C -> COCNC(=O)C(N)C1CC1 + [H][H]", "delta_h_kcal_per_mol": 37.2, "delta_g_kcal_per_mol": 29.2, "log10_k": -21.4}
{"reaction": "CC1CC1 + COCNC(=O)CN -> COCNC(=O)C(N)C1CC1 + C", "delta_h_kcal_per_mol": -6.3, "delta_g_kcal_per_mol": -3.6, "log10_k": 2.6}